Computed enthalpies of isomers of C7H8O6 (isolated molecules, 298.15 K, ±0.01 eV):

isomer: enthalpy above the lowest of these (eV)
- COC(=O)[C@@H](O)/C=C/C(=O)C(=O)O: 0.000
- COC(=O)[C@@H](O)/C=C\C(=O)C(=O)O: 0.106